Bonds broken and formed (calculated, gas phase, 298.15 K, bond dissociation enthalpies in kJ/mol, ±2 kJ/mol)

CNC(=O)CC=O + C -> CC=O + CNC(C)=O
Broken: C-C in CNC(=O)CC=O 337.5, C-H in C 438.0
Formed: C-C in CC=O 353.0, C-H in CNC(C)=O 412.0
ΔH = 775.5 - 765.0 = 10.5 kJ/mol

CC(C)c1ccc(S)s1 + Cl -> CCl + CCc1ccc(S)s1
Broken: C-C in CC(C)c1ccc(S)s1 306.5, Cl-H in Cl 431.1
Formed: C-Cl in CCl 349.7, C-H in CCc1ccc(S)s1 350.0
ΔH = 737.6 - 699.7 = 37.9 kJ/mol